Calculated bonds broken and formed (gas phase, 298.15 K, bond dissociation enthalpies in kJ/mol, from a machine-learned potential, ±2 kJ/mol)

CC(=O)OC1CC(C(N)=O)OC1=O + hydrogen chloride (Cl) → NC(=O)C1CC(Cl)C(=O)O1 + acetic acid (CC(=O)O): ΔH -2.5 kJ/mol
  broken: C-O in CC(=O)OC1CC(C(N)=O)OC1=O 336.6, Cl-H in hydrogen chloride (Cl) 431.1
  formed: C-Cl in NC(=O)C1CC(Cl)C(=O)O1 312.9, O-H in acetic acid (CC(=O)O) 457.3